# Calculated conformers of C[C@@H](CN)CCO (isolated molecules, atoms numbered as in the SMILES, hydrogens last, from a machine-learned potential, ±0.1 kcal/mol)

| conformer | shape | relative energy (kcal/mol) |
| --- | --- | --- |
| 1 | C1-C2-C3-N4 -163°; C2-C3-N4-H14 -179°; C1-C2-C5-C6 170°; C2-C5-C6-O7 76°; C5-C6-O7-H20 -65°; hydrogen bond O7-H···N4 1.86 Å | 0.00 |
| 2 | C1-C2-C3-N4 -153°; C2-C3-N4-H14 -166°; C1-C2-C5-C6 -172°; C2-C5-C6-O7 -53°; C5-C6-O7-H20 78°; hydrogen bond O7-H···N4 2.00 Å | 0.94 |
| 3 | C1-C2-C3-N4 177°; C2-C3-N4-H14 174°; C1-C2-C5-C6 -77°; C2-C5-C6-O7 -84°; C5-C6-O7-H20 25°; hydrogen bond O7-H···N4 1.92 Å | 1.48 |
| 4 | C1-C2-C3-N4 49°; C2-C3-N4-H14 -76°; C1-C2-C5-C6 -88°; C2-C5-C6-O7 56°; C5-C6-O7-H20 -77°; hydrogen bond O7-H···N4 1.96 Å | 2.47 |
| 5 | C1-C2-C3-N4 -63°; C2-C3-N4-H14 63°; C1-C2-C5-C6 61°; C2-C5-C6-O7 58°; C5-C6-O7-H20 178° | 3.78 |